Computed geometry (gas phase, Å, at the energy minimum)

17
C4H8BNO3
H -0.64 -0.05 -0.51
O -2.76 2.76 1.02
H 0.88 -3.17 -0.31
O -2.05 2.00 -1.09
H 2.48 -1.68 0.98
H -2.84 2.47 -1.37
C -0.19 0.42 0.37
O 2.22 -2.39 -1.58
H -2.49 2.77 1.94
H 1.42 0.31 1.78
C 1.15 -2.18 -0.67
N -0.69 1.48 0.88
C 1.58 -1.33 0.48
B -1.86 2.08 0.26
H 2.50 -1.53 -1.91
C 1.00 -0.21 0.93
H 0.28 -1.76 -1.18
SMILES: OC/C=C\C=N\B(O)O

26
C11H11F3O
H 2.15 -0.85 3.05
F 1.88 3.38 -0.97
F 2.41 1.34 -1.45
C 1.13 -0.15 1.29
C 1.62 -1.13 2.15
C 0.28 -1.85 -0.17
C 0.46 -0.50 0.13
C -2.12 1.14 0.68
C -1.62 0.65 -0.65
H 1.28 0.90 1.53
H 1.83 -3.24 2.50
H 0.09 0.25 -1.84
C -0.13 0.53 -0.81
F 0.95 2.38 -2.64
H -2.02 -0.02 -2.61
C 1.44 -2.48 1.84
C 0.77 -2.84 0.68
H -3.50 0.37 -1.56
H -1.71 2.12 0.91
H 0.63 -3.88 0.43
H -3.20 1.20 0.68
C -2.42 0.31 -1.66
O 0.44 1.83 -0.54
H -0.25 -2.13 -1.07
C 1.40 2.22 -1.38
H -1.80 0.46 1.48
SMILES: C=C(C)[C@@H](OC(F)(F)F)c1ccccc1

40
C12H24N2OSi
H 2.01 0.20 -2.88
H 1.98 1.91 0.61
H -1.67 2.91 0.17
H 1.57 -0.21 3.52
H -3.35 -1.87 -2.31
H 0.09 -3.20 1.15
H 2.13 -0.16 -0.56
Si 0.20 -0.76 1.57
H 1.05 -2.83 2.59
O -2.09 -2.40 -0.19
H 2.45 0.23 2.06
H -1.28 -1.07 3.50
C 1.07 0.35 -2.35
C 0.39 2.84 -0.48
N -2.39 -1.60 -2.29
C -1.16 0.89 -0.36
H -1.77 0.36 2.60
H 0.12 3.03 -1.52
C 1.60 1.91 -0.41
C -0.23 -1.30 -1.22
H 2.41 2.30 -1.04
C -0.81 2.24 0.24
H -2.18 -1.25 2.00
C 1.47 0.24 2.53
H 0.62 1.26 -2.76
C 1.28 0.48 -0.84
C -0.01 -0.13 -0.24
H 0.65 3.81 -0.05
C 0.83 -2.52 1.56
H -0.58 2.13 1.30
H 0.40 -2.15 -0.92
C -1.42 -0.66 2.50
H 0.61 -1.52 -3.07
H -2.06 0.48 0.11
H -1.41 1.04 -1.42
N 0.16 -0.79 -2.55
H 1.18 1.29 2.67
H 1.76 -2.62 0.99
C -1.66 -1.82 -1.18
H -1.95 -1.08 -3.04
SMILES: C[Si](C)(C)[C@@]12CCCC[C@@H]1CN[C@@H]2C(N)=O

40
C12H24N2OSi
H 0.41 -1.54 -1.65
H -2.93 1.52 0.65
H -2.35 3.11 0.17
H -0.93 1.21 2.85
H 2.16 0.30 -0.45
H 1.87 -0.29 -2.83
H -0.66 -3.20 1.65
C 2.19 -1.68 0.43
C -0.73 -1.21 0.84
C -0.25 1.85 2.28
C -0.06 -2.59 0.96
C 1.62 -0.27 0.32
H -2.48 -2.32 0.18
H 1.81 -3.50 1.53
N -1.63 -1.15 -1.37
C 0.10 -0.19 0.02
C -0.07 0.34 -2.51
H -0.93 -0.84 1.85
C 0.68 2.83 -0.43
H 0.51 2.84 -1.51
H -2.76 -0.58 0.33
H 3.23 -1.61 0.74
H 1.73 2.63 -0.24
H 0.77 1.66 2.64
H 1.35 1.05 -3.78
C 1.38 -2.50 1.43
H -2.44 1.83 -1.03
C -2.21 2.04 0.01
H 1.43 -2.02 2.41
O -0.96 1.07 -2.88
C -0.25 -0.69 -1.41
H 2.18 -2.18 -0.54
C -2.03 -1.33 0.03
H 1.82 0.24 1.26
H -2.20 -0.46 -1.83
H -0.10 -3.09 -0.01
N 1.19 0.41 -3.03
Si -0.44 1.60 0.43
H 0.46 3.83 -0.06
H -0.49 2.88 2.52
SMILES: C[Si](C)(C)[C@@]12CCCC[C@@H]1CN[C@H]2C(N)=O

40
C12H24N2OSi
C -2.93 0.12 -0.06
C 0.76 2.51 1.33
C 0.22 0.25 0.24
N -0.59 2.28 -0.76
H -2.95 0.44 -1.11
H -1.14 1.70 1.21
H 0.19 1.89 -2.69
C 1.33 -0.32 1.12
H -0.62 -3.06 -0.58
C 0.82 0.48 -1.16
C -0.27 1.69 0.56
H 1.09 -2.39 0.56
C -1.52 -1.33 2.17
H -3.09 0.99 0.57
C -1.48 -2.39 -0.68
H -2.37 -2.94 -0.37
H -1.56 2.54 -0.81
H -1.60 -2.15 -1.74
H -2.50 -1.77 2.36
H -0.76 -2.06 2.46
H -1.06 0.74 -2.18
H -1.41 -0.46 2.83
H 1.71 1.11 -1.00
C 1.31 -0.79 -1.82
H -3.78 -0.55 0.09
H 1.07 3.65 -0.30
H 2.66 -2.42 -1.33
Si -1.37 -0.84 0.37
C 2.36 -1.45 -0.92
H 1.01 -0.47 2.15
H 2.06 4.04 1.09
O 0.94 2.31 2.52
H 1.76 -0.56 -2.79
H 3.25 -0.82 -0.91
N 1.46 3.40 0.60
C 1.87 -1.63 0.52
C -0.21 1.34 -1.84
H 0.48 -1.47 -2.01
H 2.69 -2.00 1.14
H 2.15 0.40 1.17
SMILES: C[Si](C)(C)[C@@]12CCCC[C@H]1CN[C@@H]2C(N)=O

17
C5H8Cl3N
H -1.91 0.50 0.60
Cl 2.73 1.33 0.15
C 0.23 1.13 -0.96
C 0.73 -0.26 1.09
H 0.64 1.48 -1.91
H 1.49 -0.86 1.58
C -0.50 -1.09 0.78
Cl -0.25 2.61 -0.07
C 1.29 0.34 -0.19
C -1.51 -0.29 -0.04
H -0.74 -0.35 -1.93
H -2.34 -0.93 -0.35
Cl -0.04 -2.57 -0.14
H -0.96 -1.46 1.70
H 0.44 0.55 1.76
H 1.63 -0.45 -0.86
N -0.94 0.33 -1.22
SMILES: Cl[C@@H]1CN[C@@H](Cl)[C@@H](Cl)C1